# Reaction thermochemistry, computed (isolated molecules, 298.15 K, ±0.6 kcal/mol)

reaction	type	reaction enthalpy (kcal/mol)	ΔG (kcal/mol)
N#CCOC(=O)CCl + C (methane) -> CCCl (chloroethane) + N#CCOC=O	exchange of groups with methane	3.8	2.0
N#CCOC(=O)CN + O (water) -> NCC(=O)OCC(N)=O	addition of water to the C≡N bond	-22.2	-11.1
N#CCOC(=O)CO + C (methane) -> CC(=O)OCC#N + CO (methanol)	exchange of groups with methane	4.1	1.7
NC(=O)CC(=O)OCO + ClCl (chlorine) -> NC(=O)CC(=O)OC(O)Cl + Cl (hydrogen chloride)	chlorination of a saturated carbon	-29.3	-28.5